Tautomers, computed (gas phase, 298.15 K, ±0.4 kcal/mol)

tautomer A: tautomer B; ΔH (A to B) (kcal/mol); ΔG (A to B) (kcal/mol)
COc1ccc(C(N)=O)s1: COc1ccc(C(=N)O)s1; 11.3; 11.6
COc1ccc(O)s1: COC1=CCC(=O)S1; -9.4; -9.2
COc1ccc(S)s1: COC1=CCC(=S)S1; 6.8; 7.1
CS(=O)(=O)c1ccc(C(N)=O)s1: CS(=O)(=O)c1ccc(C(=N)O)s1; 11.5; 11.9
CS(=O)(=O)c1ccc(O)s1: CS(=O)(=O)C1=CCC(=O)S1; -2.4; -2.6
CSc1ccc(N)s1: CSC1=CCC(=N)S1; 8.4; 8.4
Cc1ccc(C(=O)O)s1: C=C1C=CC(C(=O)O)S1; 21.1; 21.4
Cc1ccc(C(=O)O)s1: C=c1ccc(=C(O)O)s1; 37.6; 37.3
Cc1ccc(C=O)s1: C=C1C=CC(C=O)S1; 21.0; 21.1
Cc1ccc(C=O)s1: C=c1ccc(=CO)s1; 21.3; 21.8